## Heats of reaction (calculated, gas phase, 298.15 K, machine-learned potential, ±0.03 eV)

reaction: type | reaction enthalpy (eV)
- C#CC1CCCC(NC(C)=O)N1 + hydrogen, [H][H] ⇌ C=CC1CCCC(NC(C)=O)N1: hydrogenation of the C#C bond to C=C | -1.821
- C#CC1CCCCN1 + methane, C ⇌ acetylene, C#C + CC1CCCCN1: exchange of groups with methane | 0.211
- C1CC(C2CC2)NC(C2CC2)C1 + chlorine, ClCl ⇌ ClC1(C2CCCC(C3CC3)N2)CC1 + hydrogen chloride, Cl: chlorination of a saturated carbon | -1.190
- C1CCC(C2CC2)NC1 + hydrogen, [H][H] ⇌ CCCC1CCCCN1: opening of the three-membered ring with hydrogen | -1.492